Conformers (calculated, gas phase, atoms numbered as in the SMILES, hydrogens last, from a machine-learned potential, ±0.4 kJ/mol)

**NC(=O)c1ccc(C(F)(F)F)s1**

conformer: shape | relative energy (kJ/mol)
1: H13-N1-C2-O3 -9°; N1-C2-C4-C5 7°; C6-C7-C8-F9 -119° | 0.0
2: H13-N1-C2-O3 -2°; N1-C2-C4-C5 180°; C6-C7-C8-F9 -121° | 1.2

16
NC(=O)c1ccc(C(F)(F)F)s1 conformer 1, 0.0 kJ/mol
N 0.830 3.038 -0.946
C 1.109 1.747 -1.271
O 1.875 1.439 -2.164
C 0.393 0.712 -0.489
C -0.606 0.819 0.445
C -1.015 -0.441 0.943
C -0.309 -1.462 0.368
C -0.474 -2.916 0.659
F 0.647 -3.458 1.148
F -0.791 -3.612 -0.439
F -1.441 -3.114 1.556
S 0.841 -0.917 -0.775
H 1.390 3.742 -1.392
H 0.391 3.265 -0.074
H -1.052 1.753 0.750
H -1.787 -0.595 1.680

16
NC(=O)c1ccc(C(F)(F)F)s1 conformer 2, 1.2 kJ/mol
N -0.982 -1.280 -2.760
C -1.515 -0.354 -1.923
O -2.579 0.191 -2.138
C -0.726 -0.017 -0.708
C -1.119 0.900 0.229
C -0.187 1.031 1.286
C 0.893 0.209 1.125
C 2.064 0.084 2.039
F 3.214 0.376 1.421
F 1.942 0.909 3.079
F 2.192 -1.159 2.520
S 0.789 -0.725 -0.306
H -1.517 -1.536 -3.569
H -0.128 -1.767 -2.565
H -2.046 1.443 0.139
H -0.296 1.695 2.129

**O=Cc1nonc1O**

1: O1-C2-C3-N4 180°; N6-C7-O8-H10 -180°; hydrogen bond O8-H···O1 2.06 Å | 0.0
2: O1-C2-C3-N4 179°; N6-C7-O8-H10 0° | 12.9
3: O1-C2-C3-N4 0°; N6-C7-O8-H10 0° | 23.3

10
O=Cc1nonc1O conformer 1, 0.0 kJ/mol
O -1.279 1.485 0.870
C -0.359 1.519 0.076
C 0.311 0.280 -0.309
N 1.305 0.189 -1.149
O 1.609 -1.125 -1.209
N 0.790 -1.889 -0.389
C -0.009 -1.025 0.165
O -0.958 -1.355 1.031
H -0.005 2.455 -0.371
H -1.404 -0.533 1.286

10
O=Cc1nonc1O conformer 2, 12.9 kJ/mol
O -0.209 2.060 -1.256
C -0.424 1.727 -0.117
C -0.190 0.355 0.372
N -0.429 0.045 1.618
O -0.119 -1.263 1.756
N 0.328 -1.801 0.564
C 0.287 -0.817 -0.285
O 0.639 -0.911 -1.563
H -0.810 2.420 0.643
H 0.925 -1.815 -1.733

10
O=Cc1nonc1O conformer 3, 23.3 kJ/mol
O -0.405 2.777 -0.107
C -0.273 1.660 -0.536
C -0.053 0.473 0.323
N 0.011 0.519 1.628
O 0.221 -0.751 2.043
N 0.294 -1.630 0.979
C 0.126 -0.883 -0.070
O 0.123 -1.327 -1.328
H -0.305 1.441 -1.614
H 0.262 -2.280 -1.318